## Reaction thermochemistry, calculated (isolated molecules, 298.15 K, ±0.7 kcal/mol)

reaction	type	ΔH (kcal/mol)	ΔG (kcal/mol)
CC(=O)Nc1ccc(Br)o1 + ClCl (chlorine) = CC(=O)Nc1oc(Br)cc1Cl + Cl (hydrogen chloride)	chlorination of the aromatic ring	-22.4	-21.5
CC(=O)Nc1ccc(C(C)C)o1 + ClCl (chlorine) = CC(=O)Nc1cc(Cl)c(C(C)C)o1 + Cl (hydrogen chloride)	chlorination of the aromatic ring	-26.8	-26.6
CC(=O)Nc1ccc(C=O)o1 + NO (hydroxylamine) = CC(=O)Nc1ccc(C=NO)o1 + O (water)	oxime formation	-12.8	-11.2
CC(=O)Nc1ccc(Cc2ccccc2)o1 + ClCl (chlorine) = CC(=O)Nc1cc(Cl)c(Cc2ccccc2)o1 + Cl (hydrogen chloride)	chlorination of the aromatic ring	-27.2	-26.5
CC(=O)Nc1ccc(O)o1 + O[N+](=O)[O-] (nitric acid) = CC(=O)Nc1oc(O)cc1[N+](=O)[O-] + O (water)	nitration of the aromatic ring with nitric acid	-29.8	-28.2
CC(=O)Nc1ccc(S)o1 + O[N+](=O)[O-] (nitric acid) = CC(=O)Nc1oc(S)cc1[N+](=O)[O-] + O (water)	nitration of the aromatic ring with nitric acid	-27.7	-26.1
CC(=O)Oc1ccc(CO)o1 + ClCl (chlorine) = CC(=O)Oc1cc(Cl)c(CO)o1 + Cl (hydrogen chloride)	chlorination of the aromatic ring	-26.6	-26.1
CC(=O)Oc1ccc(Cc2ccccc2)o1 + C (methane) = CC(=O)Oc1ccc(C)o1 + Cc1ccccc1 (toluene)	exchange of groups with methane	2.3	-1.1
CC(=O)Oc1ccc(Cl)o1 + ClCl (chlorine) = CC(=O)Oc1oc(Cl)cc1Cl + Cl (hydrogen chloride)	chlorination of the aromatic ring	-25.0	-24.6
CC(=O)Oc1ccc(F)o1 + C (methane) = CC (ethane) + O=COc1ccc(F)o1	exchange of groups with methane	10.5	10.4
CC(=O)Oc1ccc(N(C)C)o1 + O[N+](=O)[O-] (nitric acid) = CC(=O)Oc1oc(N(C)C)cc1[N+](=O)[O-] + O (water)	nitration of the aromatic ring with nitric acid	-28.6	-26.9
CC(=O)Oc1ccc(O)o1 + O (water) = CC(=O)O (acetic acid) + Oc1ccc(O)o1	hydrolysis of the C(=O)-O bond	-1.7	-2.7